Effects of one substituent (calculated, gas phase, 298.15 K, ±0.03 eV)

**Bond dissociation enthalpy**

substituent: molecule | product | bond dissociation enthalpy (eV)
methoxy: COc1cccc2ccc(C(F)(F)F)cc12 | COc1c[c]cc2ccc(C(F)(F)F)cc12 + [H] | 4.882
tert-butyl: CC(C)(C)c1cccc2ccc(C(F)(F)F)cc12 | CC(C)(C)c1c[c]cc2ccc(C(F)(F)F)cc12 + [H] | 4.883
isopropyl: CC(C)c1cccc2ccc(C(F)(F)F)cc12 | CC(C)c1c[c]cc2ccc(C(F)(F)F)cc12 + [H] | 4.884
amino: Nc1cccc2ccc(C(F)(F)F)cc12 | Nc1c[c]cc2ccc(C(F)(F)F)cc12 + [H] | 4.886
cyclopropyl: FC(F)(F)c1ccc2cccc(C3CC3)c2c1 | FC(F)(F)c1ccc2c[c]cc(C3CC3)c2c1 + [H] | 4.887
ethyl: CCc1cccc2ccc(C(F)(F)F)cc12 | CCc1c[c]cc2ccc(C(F)(F)F)cc12 + [H] | 4.889
methyl: Cc1cccc2ccc(C(F)(F)F)cc12 | Cc1c[c]cc2ccc(C(F)(F)F)cc12 + [H] | 4.890
vinyl: C=Cc1cccc2ccc(C(F)(F)F)cc12 | C=Cc1c[c]cc2ccc(C(F)(F)F)cc12 + [H] | 4.892
methylthio: CSc1cccc2ccc(C(F)(F)F)cc12 | CSc1c[c]cc2ccc(C(F)(F)F)cc12 + [H] | 4.893
aminomethyl: NCc1cccc2ccc(C(F)(F)F)cc12 | NCc1c[c]cc2ccc(C(F)(F)F)cc12 + [H] | 4.893
mercapto: FC(F)(F)c1ccc2cccc(S)c2c1 | FC(F)(F)c1ccc2c[c]cc(S)c2c1 + [H] | 4.894
hydroxy: Oc1cccc2ccc(C(F)(F)F)cc12 | Oc1c[c]cc2ccc(C(F)(F)F)cc12 + [H] | 4.896
hydroxymethyl: OCc1cccc2ccc(C(F)(F)F)cc12 | OCc1c[c]cc2ccc(C(F)(F)F)cc12 + [H] | 4.899
carbamoyl: NC(=O)c1cccc2ccc(C(F)(F)F)cc12 | NC(=O)c1c[c]cc2ccc(C(F)(F)F)cc12 + [H] | 4.906
methoxycarbonyl: COC(=O)c1cccc2ccc(C(F)(F)F)cc12 | COC(=O)c1c[c]cc2ccc(C(F)(F)F)cc12 + [H] | 4.912
carboxy: O=C(O)c1cccc2ccc(C(F)(F)F)cc12 | O=C(O)c1c[c]cc2ccc(C(F)(F)F)cc12 + [H] | 4.918
formyl: O=Cc1cccc2ccc(C(F)(F)F)cc12 | O=Cc1c[c]cc2ccc(C(F)(F)F)cc12 + [H] | 4.919
methylsulfonyl: CS(=O)(=O)c1cccc2ccc(C(F)(F)F)cc12 | CS(=O)(=O)c1c[c]cc2ccc(C(F)(F)F)cc12 + [H] | 4.923
cyano: N#Cc1cccc2ccc(C(F)(F)F)cc12 | N#Cc1c[c]cc2ccc(C(F)(F)F)cc12 + [H] | 4.932
nitro: O=[N+]([O-])c1cccc2ccc(C(F)(F)F)cc12 | O=[N+]([O-])c1c[c]cc2ccc(C(F)(F)F)cc12 + [H] | 4.940

vinyl: C=CCC(=O)OCNC(C)=O | C=CCC(=O)O[CH]NC(C)=O + [H] | 4.257
isopropyl: CC(=O)NCOC(=O)CC(C)C | CC(=O)N[CH]OC(=O)CC(C)C + [H] | 4.258
tert-butyl: CC(=O)NCOC(=O)CC(C)(C)C | CC(=O)N[CH]OC(=O)CC(C)(C)C + [H] | 4.264
dimethylamino: CC(=O)NCOC(=O)CN(C)C | CC(=O)N[CH]OC(=O)CN(C)C + [H] | 4.271
trifluoromethyl: CC(=O)NCOC(=O)CC(F)(F)F | CC(=O)N[CH]OC(=O)CC(F)(F)F + [H] | 4.283
fluoro: CC(=O)NCOC(=O)CF | CC(=O)N[CH]OC(=O)CF + [H] | 4.283
trifluoromethoxy: CC(=O)NCOC(=O)COC(F)(F)F | CC(=O)N[CH]OC(=O)COC(F)(F)F + [H] | 4.289
methylthio: CSCC(=O)OCNC(C)=O | CSCC(=O)O[CH]NC(C)=O + [H] | 4.295
mercapto: CC(=O)NCOC(=O)CS | CC(=O)N[CH]OC(=O)CS + [H] | 4.299
methyl: CCC(=O)OCNC(C)=O | CCC(=O)O[CH]NC(C)=O + [H] | 4.303
formyl: CC(=O)NCOC(=O)CC=O | CC(=O)N[CH]OC(=O)CC=O + [H] | 4.310
aminomethyl: CC(=O)NCOC(=O)CCN | CC(=O)N[CH]OC(=O)CCN + [H] | 4.315
4-fluorophenyl: CC(=O)NCOC(=O)Cc1ccc(F)cc1 | CC(=O)N[CH]OC(=O)Cc1ccc(F)cc1 + [H] | 4.318
acetyl: CC(=O)CC(=O)OCNC(C)=O | CC(=O)CC(=O)O[CH]NC(C)=O + [H] | 4.318
phenyl: CC(=O)NCOC(=O)Cc1ccccc1 | CC(=O)N[CH]OC(=O)Cc1ccccc1 + [H] | 4.321
methoxycarbonyl: COC(=O)CC(=O)OCNC(C)=O | COC(=O)CC(=O)O[CH]NC(C)=O + [H] | 4.325
chloro: CC(=O)NCOC(=O)CCl | CC(=O)N[CH]OC(=O)CCl + [H] | 4.328
methoxy: COCC(=O)OCNC(C)=O | COCC(=O)O[CH]NC(C)=O + [H] | 4.334
dimethylphosphoryl: CC(=O)NCOC(=O)CP(C)(C)=O | CC(=O)N[CH]OC(=O)CP(C)(C)=O + [H] | 4.347
methylsulfonyl: CC(=O)NCOC(=O)CS(C)(=O)=O | CC(=O)N[CH]OC(=O)CS(C)(=O)=O + [H] | 4.431

**Deprotonation enthalpy**

substituent: molecule | product | deprotonation enthalpy (eV)
4-(trifluoromethyl)phenyl: FC(F)(F)c1ccc(-c2ccc(Br)[nH]2)cc1 | FC(F)(F)c1ccc(-c2ccc(Br)[n-]2)cc1 | 14.333
methylsulfinyl: CS(=O)c1ccc(Br)[nH]1 | CS(=O)c1ccc(Br)[n-]1 | 14.400
trifluoromethyl: FC(F)(F)c1ccc(Br)[nH]1 | FC(F)(F)c1ccc(Br)[n-]1 | 14.411
4-chlorophenyl: Clc1ccc(-c2ccc(Br)[nH]2)cc1 | Clc1ccc(-c2ccc(Br)[n-]2)cc1 | 14.474
acetoxy: CC(=O)Oc1ccc(Br)[nH]1 | CC(=O)Oc1ccc(Br)[n-]1 | 14.528
bromo: Brc1ccc(Br)[nH]1 | Brc1ccc(Br)[n-]1 | 14.537
carboxy: O=C(O)c1ccc(Br)[nH]1 | O=C(O)c1ccc(Br)[n-]1 | 14.577
acetamido: CC(=O)Nc1ccc(Br)[nH]1 | CC(=O)Nc1ccc(Br)[n-]1 | 14.679
4-methylphenyl: Cc1ccc(-c2ccc(Br)[nH]2)cc1 | Cc1ccc(-c2ccc(Br)[n-]2)cc1 | 14.691
methylthio: CSc1ccc(Br)[nH]1 | CSc1ccc(Br)[n-]1 | 14.779
vinyl: C=Cc1ccc(Br)[nH]1 | C=Cc1ccc(Br)[n-]1 | 14.811
methoxy: COc1ccc(Br)[nH]1 | COc1ccc(Br)[n-]1 | 14.873
benzyl: Brc1ccc(Cc2ccccc2)[nH]1 | Brc1ccc(Cc2ccccc2)[n-]1 | 14.873
tert-butyl: CC(C)(C)c1ccc(Br)[nH]1 | CC(C)(C)c1ccc(Br)[n-]1 | 14.922
isopropyl: CC(C)c1ccc(Br)[nH]1 | CC(C)c1ccc(Br)[n-]1 | 14.953
ethyl: CCc1ccc(Br)[nH]1 | CCc1ccc(Br)[n-]1 | 14.994
cyclopropyl: Brc1ccc(C2CC2)[nH]1 | Brc1ccc(C2CC2)[n-]1 | 14.997
H: Brc1ccc[nH]1 | Brc1ccc[n-]1 | 15.020
methyl: Cc1ccc(Br)[nH]1 | Cc1ccc(Br)[n-]1 | 15.045